Bond dissociation enthalpy by substituent (calculated, gas phase, 298.15 K, machine-learned potential, ±0.6 kcal/mol):

substituent	molecule	product	bond dissociation enthalpy (kcal/mol)
trimethylsilyl	C[Si](C)(C)C(Cl)Cc1ccc(Cl)cc1	C[Si](C)(C)C(Cl)[CH]c1ccc(Cl)cc1 + [H]	86.2
2-hydroxyethyl	OCCC(Cl)Cc1ccc(Cl)cc1	OCCC(Cl)[CH]c1ccc(Cl)cc1 + [H]	88.0
formyl	O=CC(Cl)Cc1ccc(Cl)cc1	O=CC(Cl)[CH]c1ccc(Cl)cc1 + [H]	88.1
H	ClCCc1ccc(Cl)cc1	ClC[CH]c1ccc(Cl)cc1 + [H]	88.1
4-cyanophenyl	N#Cc1ccc(C(Cl)Cc2ccc(Cl)cc2)cc1	N#Cc1ccc(C(Cl)[CH]c2ccc(Cl)cc2)cc1 + [H]	89.4
mercapto	SC(Cl)Cc1ccc(Cl)cc1	SC(Cl)[CH]c1ccc(Cl)cc1 + [H]	89.7
cyclopropyl	Clc1ccc(CC(Cl)C2CC2)cc1	Clc1ccc([CH]C(Cl)C2CC2)cc1 + [H]	90.1

substituent	molecule	product	bond dissociation enthalpy (kcal/mol)
fluoro	N=C(Cc1ccco1)OCF	N=[C]Cc1ccco1 + [O]CF	94.2
propargyl	C#CCCOC(=N)Cc1ccco1	C#CCC[O] + N=[C]Cc1ccco1	99.5
dimethylamino	CN(C)COC(=N)Cc1ccco1	CN(C)C[O] + N=[C]Cc1ccco1	99.6
acetyl	CC(=O)COC(=N)Cc1ccco1	CC(=O)C[O] + N=[C]Cc1ccco1	99.7
vinyl	C=CCOC(=N)Cc1ccco1	C=CC[O] + N=[C]Cc1ccco1	100.1
H	COC(=N)Cc1ccco1	C[O] + N=[C]Cc1ccco1	100.1
ethynyl	C#CCOC(=N)Cc1ccco1	C#CC[O] + N=[C]Cc1ccco1	100.4
nitro	N=C(Cc1ccco1)OC[N+](=O)[O-]	N=[C]Cc1ccco1 + [O]C[N+](=O)[O-]	100.5

substituent	molecule	product	bond dissociation enthalpy (kcal/mol)
formyl	NC(=O)C(=O)C=O	N[C]=O + O=[C]C=O	72.8
dihydroxyboryl	NC(=O)C(=O)B(O)O	N[C]=O + O=[C]B(O)O	76.8
H	NC(=O)C=O	N[C]=O + [CH]=O	78.1
4-methylphenyl	Cc1ccc(C(=O)C(N)=O)cc1	Cc1ccc([C]=O)cc1 + N[C]=O	78.3
vinyl	C=CC(=O)C(N)=O	C=C[C]=O + N[C]=O	79.4
methyl	CC(=O)C(N)=O	C[C]=O + N[C]=O	79.7
cyclopropyl	NC(=O)C(=O)C1CC1	N[C]=O + O=[C]C1CC1	80.7
carboxymethyl	NC(=O)C(=O)CC(=O)O	N[C]=O + O=[C]CC(=O)O	80.8